# Computed heats of reaction (gas phase, 298.15 K, ±0.7 kcal/mol)

| reaction | type | heat of reaction (kcal/mol) |
| --- | --- | --- |
| CC(=O)Oc1ccc(S(C)=O)cc1 + nitric acid, O[N+](=O)[O-] = CC(=O)Oc1ccc(S(C)=O)c([N+](=O)[O-])c1 + water, O | nitration of the aromatic ring with nitric acid | -27.5 |
| CC(=O)Oc1ccc(S(C)=O)cc1 + water, O = acetic acid, CC(=O)O + CS(=O)c1ccc(O)cc1 | hydrolysis of the C(=O)-O bond | -2.5 |
| Clc1cccc(Cl)n1 + nitric acid, O[N+](=O)[O-] = O=[N+]([O-])c1ccc(Cl)nc1Cl + water, O | nitration of the aromatic ring with nitric acid | -20.7 |
| Clc1cccc(Cl)n1 + chlorine, ClCl = Clc1ccc(Cl)c(Cl)n1 + hydrogen chloride, Cl | chlorination of the aromatic ring | -25.9 |
| OCc1csc(Cc2ccccc2)n1 = O=Cc1csc(Cc2ccccc2)n1 + hydrogen, [H][H] | loss of hydrogen from the alcohol | 16.0 |
| OCc1csc(Cc2ccccc2)n1 + chlorine, ClCl = OCc1csc(Cc2ccc(Cl)cc2)n1 + hydrogen chloride, Cl | chlorination of the aromatic ring | -29.3 |
| CC(F)(F)c1cc(C=C(O)C#N)cc(C(=O)O)c1CCO + hydrogen bromide, Br = CC(F)(F)c1cc(CC(O)(Br)C#N)cc(C(=O)O)c1CCO | addition of hydrogen bromide to the C=C bond | -9.6 |
| CC(F)(F)c1cc(C=C(O)C#N)cc(C(=O)O)c1CCO = CC(F)(F)c1cc(C=C(O)C#N)cc(C(=O)O)c1CC=O + hydrogen, [H][H] | loss of hydrogen from the alcohol | 18.6 |
| O=Cc1cc(-c2ccco2)[nH]n1 + nitric acid, O[N+](=O)[O-] = O=Cc1cc(-c2cc([N+](=O)[O-])co2)[nH]n1 + water, O | nitration of the aromatic ring with nitric acid | -25.3 |
| O=Cc1cc(-c2ccco2)[nH]n1 + water, O = OC(O)c1cc(-c2ccco2)[nH]n1 | hydration of the carbonyl group | -3.6 |
| Cc1nc(CN)co1 + chlorine, ClCl = Cc1nc(CN)c(Cl)o1 + hydrogen chloride, Cl | chlorination of the aromatic ring | -25.2 |
| Cc1nc(CN)co1 + methane, C = methylamine, CN + Cc1coc(C)n1 | exchange of groups with methane | 4.1 |
| CC(=O)OC1C(=O)NC(=O)C1C(C)C + methane, C = CC(=O)OC1C(=O)NC(=O)C1C + propane, CCC | exchange of groups with methane | 4.6 |
| CC(=O)OC1C(=O)NC(=O)C1C(C)C + chlorine, ClCl = CC(=O)OC1C(=O)NC(=O)C1(Cl)C(C)C + hydrogen chloride, Cl | chlorination of a saturated carbon | -25.6 |
| CN(C)C=CCCN + water, O = CN(C)CC(O)CCN | addition of water to the C=C bond | -8.3 |
| CN(C)C=CCCN + chlorine, ClCl = CN(C)C=CCC(N)Cl + hydrogen chloride, Cl | chlorination of a saturated carbon | -37.4 |
| benzylcyclopropane, c1ccc(CC2CC2)cc1 + chlorine, ClCl = ClC1(Cc2ccccc2)CC1 + hydrogen chloride, Cl | chlorination of a saturated carbon | -30.1 |
| benzylcyclopropane, c1ccc(CC2CC2)cc1 + hydrogen, [H][H] = CC(C)Cc1ccccc1 | opening of the three-membered ring with hydrogen | -38.4 |
| CSC1CCC(=O)C(C#N)C1 + chlorine, ClCl = CSC1CC(C#N)C(=O)CC1Cl + hydrogen chloride, Cl | chlorination of a saturated carbon | -28.1 |
| CSC1CCC(=O)C(C#N)C1 + water, O = CSC1CCC(O)(O)C(C#N)C1 | hydration of the carbonyl group | -9.5 |
| CC(=O)CNC(=O)C(N)C(C)=O + methylamine, CN = CN=C(C)C(N)C(=O)NCC(C)=O + water, O | imine formation with methylamine | -0.5 |
| CC(=O)CNC(=O)C(N)C(C)=O + methanol, CO = COC(C)(O)C(N)C(=O)NCC(C)=O | addition of methanol to the carbonyl group | -9.7 |
| CCCPOc1ccccc1 + methane, C = propane, CCC + CPOc1ccccc1 | exchange of groups with methane | 2.1 |
| CCCPOc1ccccc1 + nitric acid, O[N+](=O)[O-] = CCCPOc1ccc([N+](=O)[O-])cc1 + water, O | nitration of the aromatic ring with nitric acid | -31.3 |